**Enthalpies of isomers of C10H9NO4S (calculated, isolated molecules, 298.15 K, from a machine-learned potential, ±1.1 kJ/mol)**

isomer: relative enthalpy (kJ/mol)
O=C(S)/C=C/[C@H](O)c1ccc([N+](=O)[O-])cc1: 0.0
O=C(S)/C=C\[C@H](O)c1ccc([N+](=O)[O-])cc1: 0.3